## Computed bonds broken and formed (gas phase, 298.15 K, bond dissociation enthalpies in kJ/mol, from a machine-learned potential, ±2 kJ/mol)

Cc1coc(C=O)n1 + methane, C -> CC(=O)c1nc(C)co1 + hydrogen, [H][H]
Broken: C-H in Cc1coc(C=O)n1 390, C-H in methane, C 438
Formed: C-C in CC(=O)c1nc(C)co1 372, H-H in hydrogen, [H][H] 435
ΔH = 828 - 807 = 21 kJ/mol